Vibrations of CCOCN(C(=O)Nc1ccccn1)c1nnc(F)s1, C11H12FN5O2S (computed, isolated molecules, harmonic)

Harmonic vibrations (cm^-1): 26, 30, 42, 44, 64, 70, 90, 100, 143, 186, 206, 221, 236, 264, 286, 335, 366, 384, 415, 419, 424, 435, 489, 528, 562, 584, 612, 621, 639, 695, 710, 722, 756, 764, 771, 792, 798, 807, 848, 895, 904, 978, 984, 1009, 1014, 1018, 1070, 1090, 1114, 1116, 1123, 1146, 1169, 1192, 1214, 1267, 1289, 1302, 1314, 1321, 1341, 1354, 1392, 1404, 1426, 1453, 1475, 1497, 1499, 1500, 1506, 1519, 1526, 1585, 1593, 1632, 1647, 1740, 3048, 3053, 3085, 3110, 3125, 3141, 3149, 3181, 3197, 3218, 3259, 3526
Zero-point energy: 150.4 kcal/mol
Entropy at 298.15 K (vibrations below 60 cm^-1 counted as 60): 582.2 J/(mol K)
Rotational constants (GHz): 0.591, 0.177, 0.145